**Enthalpies of isomers of C13H11NO2 (computed, isolated molecules, 298.15 K, from a machine-learned potential, ±0.3 kcal/mol)**

isomer: relative enthalpy (kcal/mol)
C=C(/C=C\c1ccc(C#N)cc1)OC(C)=O: 1.8
C=C(/C=C/c1ccc(C#N)cc1)OC(C)=O: 0.0